Electron affinities of radicals, computed (isolated molecules, 298.15 K, ±0.5 kcal/mol)

radical	anion	electron affinity (kcal/mol)
C[N]c1csc(NN)c1	C[N-]c1csc(NN)c1	33.0
CNc1csc([N]N)c1	CNc1csc([N-]N)c1	25.3
CNc1csc(N[NH])c1	CNc1csc(N[NH-])c1	16.6
C[N]c1cscc1C	C[N-]c1cscc1C	33.2
C[N]c1csnn1	C[N-]c1csnn1	45.0
C[N]c1n[nH]c(OC)n1	C[N-]c1n[nH]c(OC)n1	35.0
CNC1=N[N]C(OC)=N1	CNc1n[n-]c(OC)n1	52.0